## Calculated bonds broken and formed (gas phase, 298.15 K, bond dissociation enthalpies in kJ/mol, ±1.9 kJ/mol)

OCC=CB(O)O + O (water) -> OOCC=CB(O)O + [H][H] (hydrogen): ΔH 315.3 kJ/mol
  broken: O-H in OCC=CB(O)O 445.7, O-H in O (water) 496.4
  formed: O-O in OOCC=CB(O)O 191.4, H-H in [H][H] (hydrogen) 435.4